# Reaction enthalpies from bond strengths, calculated (gas phase, 298.15 K, bond dissociation enthalpies in kcal/mol, ±0.4 kcal/mol)

OCCOCCO + [H][H] → CCOCCO + O; broken C-O in OCCOCCO 95.9, H-H in [H][H] 104.1; formed C-H in CCOCCO 102.6, O-H in O 118.6; ΔH 200.0 - 221.2 = -21.2 kcal/mol